## Calculated electron affinities of radicals (isolated molecules, 298.15 K, ±2 kJ/mol)

| radical | anion | electron affinity (kJ/mol) |
| --- | --- | --- |
| C=CC[C]1COC1=O | C=CC[C-]1COC1=O | 182 |
| [CH2]C(=O)OC1COC1=O | [CH2-]C(=O)OC1COC1=O | 229 |
| CC(=O)O[C]1COC1=O | CC(=O)O[C-]1COC1=O | 198 |
| C[C]1COC1=O | C[C-]1COC1=O | 161 |
| CC[C]1COC1=O | CC[C-]1COC1=O | 168 |
| COC(=O)[C]1COC1=O | COC(=O)[C-]1COC1=O | 288 |
| COc1ccc([C]2COC2=O)cc1 | COc1ccc([C-]2COC2=O)cc1 | 190 |